A relaxed molecule, calculated positions (Å). Atoms in the order of the SMILES, hydrogens last

19
C7H9NO2
O 0.785 2.735 -3.705
N 0.271 2.271 -2.694
O -0.857 2.531 -2.298
C 1.091 1.346 -1.937
C 0.625 0.779 -0.821
C 1.416 -0.149 -0.041
C 0.987 -0.759 1.077
C -0.358 -0.635 1.690
C -1.197 -1.873 1.849
C -1.615 -0.803 0.882
H 2.060 1.195 -2.383
H -0.372 1.037 -0.496
H 2.424 -0.346 -0.387
H 1.688 -1.405 1.595
H -0.414 0.066 2.514
H -1.760 -1.992 2.762
H -0.803 -2.789 1.431
H -1.506 -1.021 -0.170
H -2.465 -0.188 1.136

Bonds of each atom but hydrogen, with their lengths:
O1: N2 1.225
N2: O1 1.225, O3 1.223, C4 1.450
O3: N2 1.223
C4: N2 1.450, C5 1.336, H11 1.077
C5: C4 1.336, C6 1.448, H12 1.080
C6: C5 1.448, C7 1.344, H13 1.084
C7: C6 1.344, C8 1.483, H14 1.085
C8: C7 1.483, C9 1.504, C10 1.504, H15 1.083
C9: C8 1.504, C10 1.502, H16 1.079, H17 1.081
C10: C8 1.504, C9 1.502, H18 1.080, H19 1.079

Double bonds: O1=N2, C4=C5, C6=C7

SMILES: O=[N+]([O-])/C=C/C=C\C1CC1